Vibrations, calculated (isolated molecules, harmonic):

**C#C[C@@H]1CCN(C#C)C(=O)C1, C9H9NO**

Vibrational wavenumbers, cm⁻¹: 51, 75, 137, 145, 167, 211, 309, 348, 416, 424, 438, 500, 539, 565, 583, 603, 657, 660, 670, 684, 727, 827, 904, 927, 992, 1003, 1084, 1112, 1138, 1182, 1230, 1250, 1269, 1317, 1334, 1361, 1374, 1392, 1452, 1468, 1492, 1525, 1762, 2173, 2206, 3049, 3052, 3053, 3066, 3108, 3114, 3132, 3461, 3474
Zero-point energy: 414 kJ/mol
Entropy at 298.15 K (vibrations below 60 cm^-1 counted as 60): 418.5 J/(mol K)
Rotational constants (GHz): 1.795, 0.865, 0.784

**C#C[C@@H]1CCN(C)C(=O)C1, C8H11NO**

Vibrational wavenumbers, cm⁻¹: 63, 72, 106, 167, 182, 237, 311, 356, 372, 431, 474, 560, 580, 602, 652, 656, 710, 732, 833, 911, 914, 991, 998, 1058, 1101, 1114, 1155, 1174, 1190, 1240, 1260, 1288, 1322, 1350, 1368, 1382, 1398, 1437, 1466, 1481, 1492, 1506, 1515, 1549, 1725, 2171, 3010, 3025, 3047, 3052, 3062, 3068, 3093, 3109, 3134, 3177, 3462
Zero-point energy: 466 kJ/mol
Entropy at 298.15 K (vibrations below 60 cm^-1 counted as 60): 408.5 J/(mol K)
Rotational constants (GHz): 1.938, 1.126, 1.006

**C#C[C@@H]1CCN(CO)C(=O)C1, C8H11NO2**

Vibrational wavenumbers, cm⁻¹: 57, 80, 124, 135, 148, 200, 296, 340, 349, 435, 450, 464, 523, 542, 577, 654, 656, 662, 683, 760, 835, 916, 949, 976, 1021, 1044, 1083, 1089, 1131, 1141, 1185, 1207, 1259, 1284, 1301, 1311, 1333, 1366, 1382, 1404, 1410, 1440, 1470, 1487, 1496, 1509, 1535, 1713, 2176, 3013, 3024, 3052, 3057, 3077, 3085, 3111, 3134, 3141, 3463, 3787
Zero-point energy: 482 kJ/mol
Entropy at 298.15 K (vibrations below 60 cm^-1 counted as 60): 423.2 J/(mol K)
Rotational constants (GHz): 2.609, 0.657, 0.562

**C#C[C@@H]1CCN(Cl)C(=O)C1, C7H8ClNO**

Vibrational wavenumbers, cm⁻¹: 64, 98, 124, 173, 206, 261, 294, 323, 429, 445, 484, 533, 614, 637, 657, 659, 670, 832, 909, 928, 973, 1009, 1059, 1094, 1139, 1175, 1189, 1254, 1272, 1303, 1322, 1331, 1367, 1404, 1430, 1473, 1494, 1529, 1763, 2177, 3021, 3026, 3058, 3061, 3109, 3115, 3136, 3462
Zero-point energy: 365 kJ/mol
Entropy at 298.15 K (vibrations below 60 cm^-1 counted as 60): 405.6 J/(mol K)
Rotational constants (GHz): 2.829, 0.662, 0.549

**C#C[C@@H]1CCN(NC(C)=O)C(=O)C1, C9H12N2O2**

Vibrational wavenumbers, cm⁻¹: 23, 42, 76, 89, 118, 124, 134, 196, 284, 315, 327, 380, 420, 433, 457, 507, 541, 549, 612, 626, 652, 654, 656, 684, 788, 836, 921, 950, 966, 1012, 1020, 1038, 1057, 1097, 1138, 1154, 1187, 1243, 1257, 1278, 1302, 1311, 1333, 1341, 1370, 1403, 1404, 1454, 1472, 1480, 1494, 1496, 1516, 1534, 1742, 1790, 2175, 3031, 3043, 3052, 3059, 3061, 3102, 3113, 3133, 3144, 3161, 3464, 3593
Zero-point energy: 535 kJ/mol
Entropy at 298.15 K (vibrations below 60 cm^-1 counted as 60): 476.1 J/(mol K)
Rotational constants (GHz): 1.995, 0.446, 0.415